**Computed reaction energies (isolated molecules, 298.15 K, from a machine-learned potential, ±2 kJ/mol)**

| reaction | heat of reaction (kJ/mol) | ΔG (kJ/mol) | log10 K |
| --- | --- | --- | --- |
| C=CCC#CCN + water (O) ⇌ CC(O)CC#CCN | -60 | -12 | 2.2 |
| C=CCC#CCN + 1,3-butadiene (C=CC=C) ⇌ NCC#CCC1CC=CCC1 | -170 | -108 | 18.9 |
| C=CCC#CCO + chlorine (ClCl) ⇌ C=CC(Cl)C#CCO + hydrogen chloride (Cl) | -110 | -108 | 18.9 |
| C=CCC#CCO + hydrogen ([H][H]) ⇌ CCCC#CCO | -129 | -93 | 16.3 |
| C=CCC#CCS(C)=O + hydrogen bromide (Br) ⇌ CS(=O)CC#CCCCBr | -73 | -27 | 4.7 |
| C=CCC#CCS(C)=O + hydrogen chloride (Cl) ⇌ CS(=O)CC#CCCCCl | -73 | -26 | 4.5 |